# Computed vibrations (gas phase, harmonic)

## Cc1cocc1C1CC1, C8H10O

Vibrational wavenumbers, cm⁻¹: 49, 126, 148, 162, 252, 281, 392, 474, 578, 612, 670, 693, 762, 797, 810, 834, 887, 916, 938, 1014, 1052, 1066, 1075, 1080, 1086, 1132, 1169, 1193, 1204, 1228, 1256, 1309, 1375, 1421, 1436, 1471, 1490, 1505, 1513, 1605, 1666, 3037, 3098, 3126, 3146, 3150, 3155, 3235, 3247, 3273, 3279
Zero-point energy: 421.5 kJ/mol
Entropy at 298.15 K (vibrations below 60 cm^-1 counted as 60): 378.6 J/(mol K)
Rotational constants (GHz): 2.795, 1.368, 0.980

## Cc1cocc1CO, C6H8O2

Vibrational wavenumbers, cm⁻¹: 80, 125, 155, 220, 256, 316, 380, 431, 614, 620, 678, 735, 775, 817, 888, 974, 1018, 1051, 1069, 1077, 1182, 1197, 1212, 1263, 1315, 1356, 1416, 1423, 1435, 1489, 1506, 1518, 1598, 1664, 3029, 3043, 3098, 3109, 3132, 3272, 3280, 3835
Zero-point energy: 344.8 kJ/mol
Entropy at 298.15 K (vibrations below 60 cm^-1 counted as 60): 365.5 J/(mol K)
Rotational constants (GHz): 3.200, 1.829, 1.260